**Bonds broken and formed, computed (isolated molecules, 298.15 K, bond dissociation enthalpies in kcal/mol, machine-learned potential, ±0.4 kcal/mol)**

CP(C)CCl + S -> CP(C)C(S)Cl + [H][H]
Broken: C-H in CP(C)CCl 95.1, S-H in S 90.9
Formed: C-S in CP(C)C(S)Cl 68.1, H-H in [H][H] 104.1
ΔH = 186.0 - 172.2 = 13.8 kcal/mol